Conformers (computed, gas phase, atoms numbered as in the SMILES, hydrogens last, machine-learned potential, ±0.4 kJ/mol)

CC(=O)[C@H]1C[C@@H](C#N)CCC1=O:

conformer: shape; ΔE (kJ/mol)
- 1: C1-C2-C4-C5 -51°; 0.0
- 2: C1-C2-C4-C5 154°; 4.0
- 3: C1-C2-C4-C5 160°; 8.2
- 4: C1-C2-C4-C5 162°; 9.9
- 5: C1-C2-C4-C5 -74°; 13.3

CSc1ccnc(O)n1:

conformer: shape | ΔE (kJ/mol)
- 1: C1-S2-C3-C4 180°; N6-C7-O8-H15 0° | 0.0
- 2: C1-S2-C3-C4 179°; N6-C7-O8-H15 -180° | 3.6

C=CCOc1nsnc1[P@](C)C[Si](C)(C)CC=O:

- 1: C1-C2-C3-O4 119°; C2-C3-O4-C5 172°; C3-O4-C5-N6 -6°; N8-C9-P10-C11 -122°; C9-P10-C12-Si13 -69° | 0.0
- 2: C1-C2-C3-O4 122°; C2-C3-O4-C5 180°; C3-O4-C5-N6 2°; N8-C9-P10-C11 -18°; C9-P10-C12-Si13 59° | 0.8
- 3: C1-C2-C3-O4 5°; C2-C3-O4-C5 -178°; C3-O4-C5-N6 0°; N8-C9-P10-C11 -14°; C9-P10-C12-Si13 -170° | 7.3
- 4: C1-C2-C3-O4 125°; C2-C3-O4-C5 176°; C3-O4-C5-N6 3°; N8-C9-P10-C11 120°; C9-P10-C12-Si13 -159° | 12.0
- 5: C1-C2-C3-O4 -1°; C2-C3-O4-C5 179°; C3-O4-C5-N6 -1°; N8-C9-P10-C11 -128°; C9-P10-C12-Si13 -170° | 15.2